## Reaction enthalpies from bond strengths (calculated, isolated molecules, 298.15 K, bond dissociation enthalpies in kJ/mol, machine-learned potential, ±3 kJ/mol)

CC#CC=NOC(=O)Cc1ccc(Cl)cc1 + ClCl -> CC#CC=NOC(=O)Cc1ccc(Cl)c(Cl)c1 + Cl: ΔH -110.6 kJ/mol
  broken: C-H in CC#CC=NOC(=O)Cc1ccc(Cl)cc1 478.3, Cl-Cl in ClCl 242.0
  formed: C-Cl in CC#CC=NOC(=O)Cc1ccc(Cl)c(Cl)c1 399.8, H-Cl in Cl 431.1

CC(=O)C=NOC(=O)CB(O)O + [H][H] -> O=C(O)CB(O)O + CC(=O)C=N: ΔH -187.9 kJ/mol
  broken: O-N in CC(=O)C=NOC(=O)CB(O)O 217.6, H-H in [H][H] 435.4
  formed: O-H in O=C(O)CB(O)O 464.2, N-H in CC(=O)C=N 376.7

CC(=O)CC=NOC(=O)CCC(=O)O + O -> O=C(O)O + CCC(=O)ON=CCC(C)=O: ΔH 3.2 kJ/mol
  broken: C-C in CC(=O)CC=NOC(=O)CCC(=O)O 398.1, O-H in O 496.4
  formed: C-O in O=C(O)O 465.2, C-H in CCC(=O)ON=CCC(C)=O 426.1

CC(=O)OC=NOC(=O)Cc1ccncc1 + C -> CCC(=O)ON=COC(C)=O + c1ccncc1: ΔH 16.8 kJ/mol
  broken: C-C in CC(=O)OC=NOC(=O)Cc1ccncc1 414.6, C-H in C 438.0
  formed: C-C in CCC(=O)ON=COC(C)=O 367.6, C-H in c1ccncc1 468.2

CC(=O)OC=NOC(C)=O + Br -> CC(=O)OBr + CC(=O)OC=N: ΔH -3.9 kJ/mol
  broken: O-N in CC(=O)OC=NOC(C)=O 219.2, Br-H in Br 364.7
  formed: O-Br in CC(=O)OBr 177.8, N-H in CC(=O)OC=N 410.0